## Enthalpies of homolysis, computed (isolated molecules, 298.15 K, ±0.5 kcal/mol)

### COC(=O)c1ccncc1

bond: radicals formed, enthalpy of homolysis (kcal/mol)
C-H: COC(=O)c1[c]cncc1 + hydrogen atom ([H]), 114.3
C-H: COC(=O)c1c[c]ncc1 + hydrogen atom ([H]), 107.7
C-C: CO[C]=O + [c]1ccncc1, 105.7
C-O: methoxy radical (C[O]) + O=[C]c1ccncc1, 101.6
C-H: [CH2]OC(=O)c1ccncc1 + hydrogen atom ([H]), 99.4
C-O: methyl radical ([CH3]) + [O]C(=O)c1ccncc1, 88.8

### COc1cc(Br)ccn1

C-H: COc1cc(Br)[c]cn1 + hydrogen atom ([H]), 116.0
C-H: COc1[c]c(Br)ccn1 + hydrogen atom ([H]), 115.9
C-H: COc1cc(Br)c[c]n1 + hydrogen atom ([H]), 108.1
C-O: methoxy radical (C[O]) + Brc1c[c]ncc1, 104.7
C-H: [CH2]Oc1cc(Br)ccn1 + hydrogen atom ([H]), 98.7
C-Br: COc1c[c]ccn1 + bromine atom ([Br]), 81.4
C-O: methyl radical ([CH3]) + [O]c1cc(Br)ccn1, 74.8

### COc1cc(C#N)ccn1

C-C: COc1c[c]ccn1 + [C]#N, 131.4
C-H: COc1cc(C#N)[c]cn1 + hydrogen atom ([H]), 116.5
C-H: COc1[c]c(C#N)ccn1 + hydrogen atom ([H]), 116.4
C-H: COc1cc(C#N)c[c]n1 + hydrogen atom ([H]), 108.7
C-O: methoxy radical (C[O]) + N#Cc1c[c]ncc1, 105.5
C-H: [CH2]Oc1cc(C#N)ccn1 + hydrogen atom ([H]), 98.9
C-O: methyl radical ([CH3]) + N#Cc1ccnc([O])c1, 76.3

### COc1cc(C(=O)O)ccn1

C-H: COc1cc(C(=O)O)[c]cn1 + hydrogen atom ([H]), 116.0
C-H: COc1[c]c(C(=O)O)ccn1 + hydrogen atom ([H]), 115.9
O-H: COc1cc(C([O])=O)ccn1 + hydrogen atom ([H]), 110.2
C-O: COc1cc([C]=O)ccn1 + hydroxyl radical ([OH]), 110.0
C-H: COc1cc(C(=O)O)c[c]n1 + hydrogen atom ([H]), 108.6
C-O: methoxy radical (C[O]) + O=C(O)c1c[c]ncc1, 105.0
C-C: COc1c[c]ccn1 + O=[C]O, 104.9
C-H: [CH2]Oc1cc(C(=O)O)ccn1 + hydrogen atom ([H]), 98.6
C-O: methyl radical ([CH3]) + [O]c1cc(C(=O)O)ccn1, 74.7

### COc1cc(C(C)(C)C)ccn1

C-H: COc1[c]c(C(C)(C)C)ccn1 + hydrogen atom ([H]), 113.6
C-H: COc1cc(C(C)(C)C)[c]cn1 + hydrogen atom ([H]), 113.4
C-H: COc1cc(C(C)(C)C)c[c]n1 + hydrogen atom ([H]), 108.1
C-O: methoxy radical (C[O]) + CC(C)(C)c1c[c]ncc1, 104.5
C-H: [CH2]C(C)(C)c1ccnc(OC)c1 + hydrogen atom ([H]), 102.6
C-C: COc1c[c]ccn1 + tert-butyl radical (C[C](C)C), 99.2
C-H: [CH2]Oc1cc(C(C)(C)C)ccn1 + hydrogen atom ([H]), 98.2
C-C: COc1cc([C](C)C)ccn1 + methyl radical ([CH3]), 76.7
C-O: methyl radical ([CH3]) + CC(C)(C)c1ccnc([O])c1, 73.3

### COc1cc(C(C)=O)ccn1

C-H: COc1cc(C(C)=O)[c]cn1 + hydrogen atom ([H]), 114.4
C-H: COc1[c]c(C(C)=O)ccn1 + hydrogen atom ([H]), 113.8
C-H: COc1cc(C(C)=O)c[c]n1 + hydrogen atom ([H]), 108.5
C-O: methoxy radical (C[O]) + CC(=O)c1c[c]ncc1, 104.9
C-H: [CH2]Oc1cc(C(C)=O)ccn1 + hydrogen atom ([H]), 98.5
C-H: [CH2]C(=O)c1ccnc(OC)c1 + hydrogen atom ([H]), 96.4
C-C: COc1c[c]ccn1 + acetyl radical (C[C]=O), 96.4
C-C: COc1cc([C]=O)ccn1 + methyl radical ([CH3]), 86.0
C-O: methyl radical ([CH3]) + CC(=O)c1ccnc([O])c1, 74.1